Bonds broken and formed (computed, isolated molecules, 298.15 K, bond dissociation enthalpies in kJ/mol, machine-learned potential, ±2 kJ/mol)

CC(C)CON=O + ClCl (chlorine) → CC(C)Cl + O=NOCCl: ΔH -91.8 kJ/mol
  broken: C-C in CC(C)CON=O 363.4, Cl-Cl in ClCl (chlorine) 242.0
  formed: C-Cl in CC(C)Cl 356.8, C-Cl in O=NOCCl 340.4

CSC(N)C(=O)OCC(F)(F)F + S (hydrogen sulfide) → NS + CSCC(=O)OCC(F)(F)F: ΔH 51.9 kJ/mol
  broken: N-C in CSC(N)C(=O)OCC(F)(F)F 307.0, S-H in S (hydrogen sulfide) 380.5
  formed: N-S in NS 278.6, C-H in CSCC(=O)OCC(F)(F)F 357.0

Nc1ccc(N2CCCO2)cc1 + C (methane) → CN1CCCO1 + Nc1ccccc1 (aniline): ΔH 21.3 kJ/mol
  broken: N-C in Nc1ccc(N2CCCO2)cc1 331.4, C-H in C (methane) 438.0
  formed: N-C in CN1CCCO1 272.6, C-H in Nc1ccccc1 (aniline) 475.5